**Computed effects of one substituent (gas phase, 298.15 K, ±0.02 eV)**

Bond dissociation enthalpy

substituent: molecule, product, bond dissociation enthalpy (eV)
vinyl: C=CCOC(=O)C(O)C=O, C=CCOC(=O)C([O])C=O + [H], 4.767
formyl: O=CCOC(=O)C(O)C=O, [O]C(C=O)C(=O)OCC=O + [H], 4.773
cyclopropyl: O=CC(O)C(=O)OCC1CC1, [O]C(C=O)C(=O)OCC1CC1 + [H], 4.774
isopropyl: CC(C)COC(=O)C(O)C=O, CC(C)COC(=O)C([O])C=O + [H], 4.798
acetoxy: CC(=O)OCOC(=O)C(O)C=O, CC(=O)OCOC(=O)C([O])C=O + [H], 4.799

amino: COC(=O)c1cccc(CN)c1, COC(=O)c1c[c]ccc1 + [CH2]N, 4.148
hydroxy: COC(=O)c1cccc(CO)c1, COC(=O)c1c[c]ccc1 + [CH2]O, 4.311
H: COC(=O)c1cccc(C)c1, COC(=O)c1c[c]ccc1 + [CH3], 4.491
propargyl: C#CCCc1cccc(C(=O)OC)c1, C#CC[CH2] + COC(=O)c1c[c]ccc1, 4.510
aminomethyl: COC(=O)c1cccc(CCN)c1, COC(=O)c1c[c]ccc1 + [CH2]CN, 4.521

Proton affinity

substituent: molecule, product, proton affinity (eV)
trifluoromethoxy: O=C(O)CNOC(F)(F)F, OC(=[OH+])CNOC(F)(F)F, 8.229
fluoro: O=C(O)CNF, OC(=[OH+])CNF, 8.235
phenyl: O=C(O)CNc1ccccc1, OC(=[OH+])CNc1ccccc1, 8.555
2-furyl: O=C(O)CNc1ccco1, OC(=[OH+])CNc1ccco1, 8.643
oxiranyl: O=C(O)CNC1CO1, OC(=[OH+])CNC1CO1, 8.937